# Electron affinities of radicals, computed (gas phase, 298.15 K, from a machine-learned potential, ±0.02 eV)

radical,anion,electron affinity (eV)
[CH2]C(=O)C1C=CC1,[CH2-]C(=O)C1C=CC1,1.899
CC(=O)[C]1C=CC1,CC(=O)[C-]1C=CC1,1.560
[C]#CC(C)(C)CC(N)=O,[C-]#CC(C)(C)CC(N)=O,3.565
C#CC(C)(C)[CH]C(N)=O,C#CC(C)(C)[CH-]C(N)=O,1.765
C#CC(C)(C)CC([NH])=O,C#CC(C)(C)CC([NH-])=O,3.021
[CH2]S(=O)C(C=O)CCO,[CH2-]S(=O)C(C=O)CCO,2.398
CS(=O)[C](C=O)CCO,CS(=O)[C-](C=O)CCO,3.008